# Conformers (computed, isolated molecules, atoms numbered as in the SMILES, hydrogens last, from a machine-learned potential, ±0.4 kJ/mol)

## Nc1ccc(CC(=O)CC(=O)O)cc1

conformer: shape, relative energy (kJ/mol)
1: H15-N1-C2-C3 157°; C4-C5-C6-C7 -109°; C5-C6-C7-O8 -104°; C6-C7-C9-C10 -157°; C7-C9-C10-O11 162°; hydrogen bond O12-H···O8 1.74 Å, 0.00
2: H15-N1-C2-C3 26°; C4-C5-C6-C7 71°; C5-C6-C7-O8 -134°; C6-C7-C9-C10 58°; C7-C9-C10-O11 -1°, 0.73
3: H15-N1-C2-C3 27°; C4-C5-C6-C7 74°; C5-C6-C7-O8 -133°; C6-C7-C9-C10 61°; C7-C9-C10-O11 -9°, 0.85
4: H15-N1-C2-C3 27°; C4-C5-C6-C7 69°; C5-C6-C7-O8 -105°; C6-C7-C9-C10 -175°; C7-C9-C10-O11 177°; hydrogen bond O12-H···O8 1.72 Å, 1.14
5: H15-N1-C2-C3 -26°; C4-C5-C6-C7 104°; C5-C6-C7-O8 118°; C6-C7-C9-C10 -66°; C7-C9-C10-O11 55°, 2.08

## NC(=O)/C=C/CBr

1: H8-N1-C2-O3 -172°; N1-C2-C4-C5 -179°; C4-C5-C6-Br7 -114°, 0.00
2: H8-N1-C2-O3 178°; N1-C2-C4-C5 -179°; C4-C5-C6-Br7 1°, 0.28
3: H8-N1-C2-O3 158°; N1-C2-C4-C5 -26°; C4-C5-C6-Br7 -118°, 3.56

## NC(=O)/C=C\CBr

1: H8-N1-C2-O3 171°; N1-C2-C4-C5 171°; C4-C5-C6-Br7 -122°, 0.00
2: H8-N1-C2-O3 164°; N1-C2-C4-C5 -41°; C4-C5-C6-Br7 99°, 1.76
3: H8-N1-C2-O3 -11°; N1-C2-C4-C5 46°; C4-C5-C6-Br7 122°, 12.62

## O=C(S)C(=O)c1ccc([N+](=O)[O-])cc1

1: O1-C2-S3-H15 -176°; O1-C2-C4-O5 163°; C2-C4-C6-C7 -22°; C8-C9-N10-O11 -178°, 0.00
2: O1-C2-S3-H15 3°; O1-C2-C4-O5 168°; C2-C4-C6-C7 -19°; C8-C9-N10-O11 -180°, 0.18

## N#C[C@@H]1S[C@@H](B(O)O)CCN1CN

1: S4-C5-B6-O7 -41°; C5-B6-O7-H16 2°; C5-B6-O8-H17 178°; C10-N11-C12-N13 -68°; N11-C12-N13-H24 75°; C2 on C3 axial; B6 on C5 equatorial; C12 on N11 axial, 0.00
2: S4-C5-B6-O7 9°; C5-B6-O7-H16 -1°; C5-B6-O8-H17 -179°; C10-N11-C12-N13 -163°; N11-C12-N13-H24 44°; C2 on C3 axial; B6 on C5 equatorial; C12 on N11 axial, 2.37
3: S4-C5-B6-O7 38°; C5-B6-O7-H16 -4°; C5-B6-O8-H17 6°; C10-N11-C12-N13 170°; N11-C12-N13-H24 78°; C2 on C3 axial; B6 on C5 equatorial; C12 on N11 equatorial, 10.47
4: S4-C5-B6-O7 133°; C5-B6-O7-H16 -3°; C5-B6-O8-H17 2°; C10-N11-C12-N13 68°; N11-C12-N13-H24 73°; C2 on C3 axial; B6 on C5 equatorial; C12 on N11 equatorial, 10.56
5: S4-C5-B6-O7 -17°; C5-B6-O7-H16 -179°; C5-B6-O8-H17 178°; C10-N11-C12-N13 171°; N11-C12-N13-H24 -46°; C2 on C3 axial; B6 on C5 equatorial; C12 on N11 equatorial, 14.75

## N#C[C@@H]1S[C@H](B(O)O)CCN1CN

1: S4-C5-B6-O7 -142°; C5-B6-O7-H16 -178°; C5-B6-O8-H17 -3°; C10-N11-C12-N13 -72°; N11-C12-N13-H24 69°; C2 on C3 equatorial; B6 on C5 equatorial; C12 on N11 equatorial, 0.00
2: S4-C5-B6-O7 149°; C5-B6-O7-H16 -6°; C5-B6-O8-H17 5°; C10-N11-C12-N13 70°; N11-C12-N13-H24 50°; C2 on C3 equatorial; B6 on C5 equatorial; C12 on N11 axial, 5.76
3: S4-C5-B6-O7 147°; C5-B6-O7-H16 -5°; C5-B6-O8-H17 4°; C10-N11-C12-N13 67°; N11-C12-N13-H24 -55°; C2 on C3 equatorial; B6 on C5 equatorial; C12 on N11 equatorial, 9.87